Isomers, calculated (gas phase, 298.15 K, machine-learned potential, ±0.2 kcal/mol)

C7H9FO2

isomer: relative enthalpy (kcal/mol)
- O=C(/C=C/[C@H](O)F)C1CC1: 0.2
- O=C(/C=C\[C@H](O)F)C1CC1: 0.0

C6H9FN2O3

- CC(=O)NCC(=O)O/N=C/CF: 0.4
- CC(=O)NCC(=O)O/N=C\CF: 0.0